Proton affinities, computed (gas phase, 298.15 K, ±0.6 kcal/mol)

CN(CS)C(=O)CC1CC1:

{"ion_formed": "CN(CS)C(=[OH+])CC1CC1", "atom": "O", "proton_affinity_kcal_per_mol": 220.1}

O=C1NC(C2CO2)C1c1cccs1:

{"ion_formed": "[OH+]=C1NC(C2CO2)C1c1cccs1", "atom": "O", "proton_affinity_kcal_per_mol": 208.4}
{"ion_formed": "O=C1NC(C2C[OH+]2)C1c1cccs1", "atom": "O", "proton_affinity_kcal_per_mol": 193.6}

O=P(O)(O)OC=CBr:

{"ion_formed": "OP(O)(=[OH+])OC=CBr", "atom": "O", "proton_affinity_kcal_per_mol": 202.2}
{"ion_formed": "O=P(O)(O)[OH+]C=CBr", "atom": "O", "proton_affinity_kcal_per_mol": 173.6}
{"ion_formed": "O=P(O)([OH2+])OC=CBr", "atom": "O", "proton_affinity_kcal_per_mol": 173.1}

CS(=O)(=O)CCc1cccc(O)c1:

{"ion_formed": "CS(=O)(=[OH+])CCc1cccc(O)c1", "atom": "O", "proton_affinity_kcal_per_mol": 202.6}
{"ion_formed": "CS(=O)(=O)CCc1cccc([OH2+])c1", "atom": "O", "proton_affinity_kcal_per_mol": 182.9}

CC(=O)Oc1ccncc1[N+](=O)[O-]:

{"ion_formed": "CC(=O)Oc1cc[nH+]cc1[N+](=O)[O-]", "atom": "N", "proton_affinity_kcal_per_mol": 213.1}
{"ion_formed": "CC(=[OH+])Oc1ccncc1[N+](=O)[O-]", "atom": "O", "proton_affinity_kcal_per_mol": 188.6}

O=Cc1cc(-c2ccccc2)no1:

{"ion_formed": "O=Cc1cc(-c2ccccc2)[nH+]o1", "atom": "N", "proton_affinity_kcal_per_mol": 205.2}
{"ion_formed": "[OH+]=Cc1cc(-c2ccccc2)no1", "atom": "O", "proton_affinity_kcal_per_mol": 191.0}